Heats of reaction (calculated, isolated molecules, 298.15 K, ±3 kJ/mol):

reaction	type	reaction enthalpy (kJ/mol)	ΔG (kJ/mol)
CC1C(NO)CCC1S(=O)(=O)c1cscc1NO + nitric acid, O[N+](=O)[O-] -> CC1C(NO)CCC1S(=O)(=O)c1c(NO)csc1[N+](=O)[O-] + water, O	nitration of the aromatic ring with nitric acid	-72	-65
CC1C(NO)CCC1S(=O)(=O)c1cscc1NO + chlorine, ClCl -> CC1C(S(=O)(=O)c2cscc2NO)CCC1(Cl)NO + hydrogen chloride, Cl	chlorination of a saturated carbon	-133	-127
CC1C(O)CSC1CN -> CC1C(=O)CSC1CN + hydrogen, [H][H]	loss of hydrogen from the alcohol	72	33
CC1C(O)CSC1CN + chlorine, ClCl -> CC1C(O)CSC1C(N)Cl + hydrogen chloride, Cl	chlorination of a saturated carbon	-129	-129